## Enthalpies of isomers, calculated (isolated molecules, 298.15 K)

### C7H9NO2 (±0.8 kJ/mol)

isomer	relative enthalpy (kJ/mol)
C=C(C=O)/C=C\NC(C)=O	0.0
C=C(C=O)/C=C/NC(C)=O	9.0

### C12H16NOP (±3 kJ/mol)

isomer	relative enthalpy (kJ/mol)
CP(C)C[C@](O)(C#N)Cc1ccccc1	19.1
C=CO[C@H](/C=C\P(C)C)c1ccncc1	166.1
Cc1ccc(/C=N/C(=O)CP(C)C)cc1	0.0
CP(C)/C=N/C(=O)CCc1ccccc1	32.1
C=C(CO/C=C\c1ccncc1)P(C)C	158.9
Cc1ccc([C@H]2C(=O)N[C@@H]2P(C)C)cc1	15.1
CP(C)[C@H]1CC[C@@H](c2ccncc2)C1=O	3.2
C#Cc1cc(O[C@H](C)N)cc(P(C)C)c1	167.6

### C10H17F3 (±1 kJ/mol)

isomer	relative enthalpy (kJ/mol)
CC(C)(C)[C@H]1CCC[C@@H]1C(F)(F)F	0.0
CC(C)(C)[C@H]1CCC[C@H]1C(F)(F)F	24.2

### C13H20N4O3S (±1.3 kJ/mol)

isomer	relative enthalpy (kJ/mol)
CN[C@@]1(S(C)(=O)=O)CC[C@H](NC(=O)c2cnccn2)CC1	7.0
CN[C@@]1(S(C)(=O)=O)CC[C@@H](NC(=O)c2cnccn2)CC1	0.0